**Calculated reaction enthalpies from bond strengths (gas phase, 298.15 K, bond dissociation enthalpies in kJ/mol, from a machine-learned potential, ±2 kJ/mol)**

O=C(Cc1ccccc1)C1CO1 + ClCl (chlorine) -> O=C(Cc1ccccc1)C1(Cl)CO1 + Cl (hydrogen chloride): ΔH -114.1 kJ/mol
  broken: C-H in O=C(Cc1ccccc1)C1CO1 410.6, Cl-Cl in ClCl (chlorine) 242.0
  formed: C-Cl in O=C(Cc1ccccc1)C1(Cl)CO1 335.6, H-Cl in Cl (hydrogen chloride) 431.1